Conformers, calculated (isolated molecules, atoms numbered as in the SMILES, hydrogens last, ±0.4 kJ/mol)

C[C@H]1CN(CC(C)(C)C)CC[C@H]2[C@H](CO)C[C@@H]3CCCC[C@H]3[C@H]21:

| conformer | shape | energy above the lowest (kJ/mol) |
| --- | --- | --- |
| 1 | C3-N4-C5-C6 124°; N4-C5-C6-C7 -62°; C12-C13-C14-O15 -55°; C13-C14-O15-H49 -66°; C11 on C12 equatorial; C14 on C13 equatorial; C18 on C17 equatorial; C21 on C22 equatorial; C2 on C23 axial; C16 on C17 equatorial; C23 on C22 equatorial | 0.00 |
| 2 | C3-N4-C5-C6 124°; N4-C5-C6-C7 179°; C12-C13-C14-O15 76°; C13-C14-O15-H49 63°; C11 on C12 equatorial; C14 on C13 equatorial; C18 on C17 equatorial; C21 on C22 equatorial; C2 on C23 axial; C16 on C17 equatorial; C23 on C22 equatorial | 7.58 |
| 3 | C3-N4-C5-C6 -67°; N4-C5-C6-C7 69°; C12-C13-C14-O15 85°; C13-C14-O15-H49 -65°; C11 on C12 equatorial; C14 on C13 equatorial; C18 on C17 equatorial; C21 on C22 equatorial; C2 on C23 axial; C16 on C17 equatorial; C23 on C22 equatorial | 20.89 |
| 4 | C3-N4-C5-C6 -95°; N4-C5-C6-C7 -179°; C12-C13-C14-O15 178°; C13-C14-O15-H49 63° | 29.12 |
| 5 | C3-N4-C5-C6 115°; N4-C5-C6-C7 179°; C12-C13-C14-O15 -62°; C13-C14-O15-H49 70° | 38.14 |

CC(=O)C(=N)C[Si](C)(C)C:

| conformer | shape | energy above the lowest (kJ/mol) |
| --- | --- | --- |
| 1 | C1-C2-C4-N5 -2°; C2-C4-C6-Si7 -90°; C4-C6-Si7-C8 -72° | 0.00 |
| 2 | C1-C2-C4-N5 172°; C2-C4-C6-Si7 -95°; C4-C6-Si7-C8 172°; hydrogen bond N5-H···O3 2.19 Å | 2.41 |
| 3 | C1-C2-C4-N5 -180°; C2-C4-C6-Si7 180°; C4-C6-Si7-C8 -62°; hydrogen bond N5-H···O3 2.18 Å | 5.76 |